## Computed binding of pairs of molecules (gas phase, best geometry found, against the relaxed molecules far apart, ±0.4 kJ/mol)

pair: energy gained on contact (kJ/mol); closest contact
- S[C@@H]1C=CC1 with c1ccccc1 (benzene): 16.5; H···C 2.78 Å
- C=C(C)[C@@H](C)F with Nc1ccccc1 (aniline): 19.0; H···N 2.72 Å
- O[C@@H]1C=C1S with Oc1ccccc1 (phenol): 43.1; O···H 1.86 Å
- O/N=C(/O)CF with C1CCOC1 (tetrahydrofuran): 44.5; H···O 1.73 Å